Tautomers, computed (gas phase, 298.15 K, from a machine-learned potential, ±1.4 kJ/mol):

| tautomer A | tautomer B | ΔH (A to B) (kJ/mol) | ΔG (A to B) (kJ/mol) |
| --- | --- | --- | --- |
| OCC1=NCC(=S)N1 | OCc1nc(S)c[nH]1 | -11.0 | -13.3 |
| OCc1ncc(S)[nH]1 | OCc1nc(S)c[nH]1 | 1.1 | 0.4 |
| OCC1=NC(=S)CN1 | OCc1nc(S)c[nH]1 | -34.2 | -34.3 |
| OCC1=NCC(S)=N1 | OCc1nc(S)c[nH]1 | -34.9 | -37.5 |
| O=C1CN=C(C(F)(F)F)N1 | Oc1c[nH]c(C(F)(F)F)n1 | 7.3 | 8.0 |
| OC1=NC(C(F)(F)F)=NC1 | Oc1c[nH]c(C(F)(F)F)n1 | -32.1 | -32.5 |
| O=C1CNC(C(F)(F)F)=N1 | Oc1c[nH]c(C(F)(F)F)n1 | -16.0 | -14.8 |
| Oc1cnc(C(F)(F)F)[nH]1 | Oc1c[nH]c(C(F)(F)F)n1 | -19.9 | -18.7 |
| OC1=NC(Cl)=NC1 | Oc1c[nH]c(Cl)n1 | -17.6 | -18.5 |
| O=C1CNC(Cl)=N1 | Oc1c[nH]c(Cl)n1 | 5.9 | 6.3 |
| O=C1CN=C(Cl)N1 | Oc1c[nH]c(Cl)n1 | 27.7 | 28.3 |
| Oc1cnc(Cl)[nH]1 | Oc1c[nH]c(Cl)n1 | -19.7 | -18.2 |
| O=C1CNC(F)=N1 | Oc1c[nH]c(F)n1 | 21.6 | 21.6 |
| O=C1CN=C(F)N1 | Oc1c[nH]c(F)n1 | 39.7 | 40.0 |
| OC1=NC(F)=NC1 | Oc1c[nH]c(F)n1 | -0.5 | -1.9 |
| Oc1cnc(F)[nH]1 | Oc1c[nH]c(F)n1 | -19.9 | -18.4 |
| O=C1CN=C(O)N1 | Oc1c[nH]c(O)n1 | 46.2 | 45.6 |
| O=C1CNC(O)=N1 | Oc1c[nH]c(O)n1 | 35.1 | 34.2 |
| O=C1N=C(O)CN1 | Oc1c[nH]c(O)n1 | 44.9 | 44.2 |
| O=c1[nH]cc(O)[nH]1 | Oc1c[nH]c(O)n1 | 16.0 | 19.1 |
| OC1=NC(=S)NC1 | Oc1c[nH]c(S)n1 | 7.3 | 6.1 |
| OC1=NC(S)=NC1 | Oc1c[nH]c(S)n1 | -12.4 | -15.1 |
| O=C1CNC(S)=N1 | Oc1c[nH]c(S)n1 | 12.7 | 11.6 |
| O=C1CN=C(S)N1 | Oc1c[nH]c(S)n1 | 29.8 | 29.1 |
| Oc1cnc[nH]1 | Oc1c[nH]cn1 | -21.0 | -19.6 |
| OC1=NC=NC1 | Oc1c[nH]cn1 | -28.8 | -29.3 |
| O=C1CNC=N1 | Oc1c[nH]cn1 | -5.5 | -3.9 |
| O=C1CN=CN1 | Oc1c[nH]cn1 | 18.2 | 19.0 |
| Oc1ncc(C(F)(F)F)[nH]1 | Oc1nc(C(F)(F)F)c[nH]1 | -10.7 | -10.5 |
| O=c1[nH]cc(C(F)(F)F)[nH]1 | Oc1nc(C(F)(F)F)c[nH]1 | 26.6 | 27.9 |
| O=c1[nH]cc(Cl)[nH]1 | Oc1nc(Cl)c[nH]1 | 26.2 | 27.7 |
| Oc1ncc(Cl)[nH]1 | Oc1nc(Cl)c[nH]1 | -7.6 | -7.2 |
| O=c1[nH]cc(S)[nH]1 | Oc1nc(S)c[nH]1 | 36.9 | 36.8 |
| O=C1NCC(=S)N1 | Oc1nc(S)c[nH]1 | 69.0 | 70.0 |
| OC1=NCC(=S)N1 | Oc1nc(S)c[nH]1 | 6.2 | 3.6 |
| Oc1ncc(S)[nH]1 | Oc1nc(S)c[nH]1 | 3.0 | 2.0 |
| O=c1[nH]cc[nH]1 | Oc1ncc[nH]1 | 35.7 | 34.7 |